# Computed reaction energies (isolated molecules, 298.15 K, from a machine-learned potential, ±3 kJ/mol)

reaction	reaction enthalpy (kJ/mol)	ΔG (kJ/mol)
CCc1cscc1OC + nitric acid (O[N+](=O)[O-]) -> CCc1csc([N+](=O)[O-])c1OC + water (O)	-94	-89
CCc1cscc1OC + chlorine (ClCl) -> CCc1c(OC)csc1Cl + hydrogen chloride (Cl)	-111	-109
CCc1cscc1OC + methane (C) -> ethane (CC) + COc1cscc1C	10	6
CCc1cscc1OC + chlorine (ClCl) -> CCc1csc(Cl)c1OC + hydrogen chloride (Cl)	-93	-94
CCc1cscc1OC + nitric acid (O[N+](=O)[O-]) -> CCc1c(OC)csc1[N+](=O)[O-] + water (O)	-113	-106
CCc1cscc1OC + chlorine (ClCl) -> COc1cscc1C(C)Cl + hydrogen chloride (Cl)	-126	-122
CCc1cscc1OC + chlorine (ClCl) -> CCc1cscc1OCCl + hydrogen chloride (Cl)	-126	-123
c1ccc2c(c1)CCC2 + nitric acid (O[N+](=O)[O-]) -> O=[N+]([O-])c1cccc2c1CCC2 + water (O)	-129	-123
c1ccc2c(c1)CCC2 + chlorine (ClCl) -> ClC1Cc2ccccc2C1 + hydrogen chloride (Cl)	-129	-127
c1ccc2c(c1)CCC2 + chlorine (ClCl) -> ClC1CCc2ccccc21 + hydrogen chloride (Cl)	-130	-128
c1ccc2c(c1)CCC2 + chlorine (ClCl) -> Clc1cccc2c1CCC2 + hydrogen chloride (Cl)	-128	-126
c1ccc2c(c1)CCC2 + nitric acid (O[N+](=O)[O-]) -> O=[N+]([O-])c1ccc2c(c1)CCC2 + water (O)	-132	-127
c1ccc2c(c1)CCC2 + chlorine (ClCl) -> Clc1ccc2c(c1)CCC2 + hydrogen chloride (Cl)	-124	-122